## Calculated vibrations (gas phase, harmonic)

### O=CN(CCCl)COc1ccccc1, C10H12ClNO2

Vibrational wavenumbers, cm⁻¹: 23, 34, 41, 58, 81, 134, 151, 203, 267, 320, 333, 396, 407, 421, 467, 507, 548, 591, 624, 685, 707, 724, 787, 808, 819, 846, 924, 936, 984, 1003, 1007, 1017, 1025, 1033, 1042, 1056, 1091, 1092, 1171, 1173, 1181, 1234, 1250, 1296, 1313, 1314, 1344, 1355, 1401, 1419, 1431, 1455, 1484, 1486, 1489, 1509, 1531, 1638, 1645, 1749, 3004, 3054, 3055, 3102, 3122, 3149, 3172, 3185, 3191, 3199, 3205, 3214
Zero-point energy: 131.1 kcal/mol
Entropy at 298.15 K (vibrations below 60 cm^-1 counted as 60): 487.8 J/(mol K)
Rotational constants (GHz): 1.403, 0.312, 0.284

### O=CN(CCCl)Cc1ccc(Cl)cc1, C10H11Cl2NO

Vibrational wavenumbers, cm⁻¹: 18, 23, 47, 55, 102, 130, 179, 226, 254, 307, 311, 321, 358, 390, 414, 444, 496, 526, 639, 674, 678, 701, 748, 813, 828, 844, 850, 928, 960, 984, 987, 1012, 1027, 1036, 1062, 1120, 1123, 1181, 1197, 1228, 1234, 1245, 1307, 1310, 1329, 1352, 1387, 1403, 1426, 1441, 1461, 1484, 1489, 1498, 1532, 1624, 1648, 1741, 2987, 3050, 3057, 3099, 3100, 3118, 3172, 3177, 3180, 3213, 3214
Zero-point energy: 122.2 kcal/mol
Entropy at 298.15 K (vibrations below 60 cm^-1 counted as 60): 495.1 J/(mol K)
Rotational constants (GHz): 1.044, 0.234, 0.207

### O=CN(CCCl)Cc1ccco1, C8H10ClNO2

Vibrational wavenumbers, cm⁻¹: 25, 42, 52, 72, 102, 175, 230, 268, 311, 321, 367, 407, 516, 610, 628, 678, 710, 752, 766, 818, 832, 883, 899, 924, 940, 977, 1013, 1025, 1031, 1061, 1106, 1177, 1182, 1219, 1242, 1253, 1291, 1308, 1352, 1380, 1405, 1420, 1431, 1462, 1479, 1489, 1491, 1549, 1644, 1743, 2998, 3056, 3060, 3100, 3112, 3117, 3172, 3258, 3269, 3294
Zero-point energy: 109.3 kcal/mol
Entropy at 298.15 K (vibrations below 60 cm^-1 counted as 60): 456.1 J/(mol K)
Rotational constants (GHz): 1.254, 0.496, 0.394

### O=CN(CCF)CB(O)O, C4H9BFNO3

Vibrational wavenumbers, cm⁻¹: 42, 51, 86, 103, 170, 204, 245, 309, 341, 359, 383, 424, 461, 584, 651, 713, 805, 808, 829, 871, 922, 1028, 1041, 1077, 1090, 1124, 1142, 1180, 1243, 1295, 1316, 1320, 1358, 1412, 1424, 1447, 1454, 1467, 1489, 1503, 1531, 1716, 3020, 3038, 3054, 3062, 3105, 3116, 3128, 3618, 3844
Zero-point energy: 94.4 kcal/mol
Entropy at 298.15 K (vibrations below 60 cm^-1 counted as 60): 429.3 J/(mol K)
Rotational constants (GHz): 1.597, 0.895, 0.645

### O=CN(CCF)CC1CC1, C7H12FNO

Vibrational wavenumbers, cm⁻¹: 24, 53, 86, 120, 132, 216, 282, 298, 317, 348, 388, 452, 538, 703, 785, 811, 833, 848, 892, 911, 958, 1006, 1026, 1034, 1057, 1082, 1086, 1123, 1138, 1178, 1206, 1223, 1226, 1278, 1283, 1338, 1359, 1401, 1421, 1433, 1441, 1461, 1474, 1480, 1500, 1516, 1520, 1740, 2991, 3035, 3068, 3076, 3085, 3129, 3140, 3142, 3147, 3166, 3230, 3243
Zero-point energy: 117.9 kcal/mol
Entropy at 298.15 K (vibrations below 60 cm^-1 counted as 60): 426.2 J/(mol K)
Rotational constants (GHz): 1.760, 0.907, 0.679

### O=CN(CCF)C[C@H]1CO1, C6H10FNO2

Vibrational wavenumbers, cm⁻¹: 44, 58, 79, 111, 132, 216, 277, 311, 324, 363, 392, 473, 543, 713, 794, 826, 871, 890, 953, 974, 1010, 1026, 1084, 1102, 1124, 1142, 1163, 1176, 1230, 1264, 1282, 1292, 1335, 1362, 1404, 1421, 1435, 1462, 1464, 1476, 1493, 1518, 1535, 1745, 2983, 3051, 3070, 3077, 3104, 3117, 3132, 3138, 3145, 3214
Zero-point energy: 102.8 kcal/mol
Entropy at 298.15 K (vibrations below 60 cm^-1 counted as 60): 424.8 J/(mol K)
Rotational constants (GHz): 1.793, 0.895, 0.688